## Electron affinities of radicals, computed (isolated molecules, 298.15 K, ±0.6 kcal/mol)

radical: anion | electron affinity (kcal/mol)
- C=C[CH]C(=O)OC(C=C)OC: C=C[CH-]C(=O)OC(C=C)OC | 47.5
- C=C[CH]C(=O)OC(C=C)c1ccc([N+](=O)[O-])cc1: C=C[CH-]C(=O)OC(C=C)c1ccc([N+](=O)[O-])cc1 | 50.6
- C=C[CH]C(=O)OC(C=C)c1ccco1: C=C[CH-]C(=O)OC(C=C)c1ccco1 | 46.3
- C=CCC(C=C)OC(=O)[CH]C(C)=O: C=CCC(C=C)OC(=O)[CH-]C(C)=O | 65.8
- [CH2]C(=O)CC(=O)OC(C=C)CC=C: C=CCC(C=C)OC(=O)CC([CH2-])=O | 53.6
- C=CCC(C=C)OC(=O)[CH]OC: C=CCC(C=C)OC(=O)[CH-]OC | 34.9
- C=CCC(C=C)OC(=O)[CH]c1ccccc1: C=CCC(C=C)OC(=O)[CH-]c1ccccc1 | 49.8
- C=CC[CH]C(=O)OC(C=C)C(N)=O: C=CC[CH-]C(=O)OC(C=C)C(N)=O | 54.0
- C=CCCC(=O)O[C](C=C)C(N)=O: C=CCCC(=O)O[C-](C=C)C(N)=O | 39.8
- C=CCCC(=O)OC(C=C)C([NH])=O: C=CCCC(=O)OC(C=C)C([NH-])=O | 76.0
- C=CC[CH]C(=O)OC(C=C)CC: C=CC[CH-]C(=O)OC(C=C)CC | 42.4
- C=CC[CH]C(=O)OC(C=C)CCl: C=CC[CH-]C(=O)OC(C=C)CCl | 48.0
- C=CC[CH]C(=O)OC(C=C)c1ccc(N)cc1: C=CC[CH-]C(=O)OC(C=C)c1ccc(N)cc1 | 44.2
- C=CCCC(=O)OC(C=C)c1ccc([NH])cc1: C=CCCC(=O)OC(C=C)c1ccc([NH-])cc1 | 45.7
- C=CC[CH]C(=O)OCC=C: C=CC[CH-]C(=O)OCC=C | 42.0